# Vibrations, computed (isolated molecules, harmonic)

## C=C[C@@H](O/C=C/c1cccs1)C(C)=O, C11H12O2S

Frequencies (harmonic, cm-1): 22, 42, 62, 82, 95, 116, 139, 158, 202, 213, 248, 286, 338, 392, 416, 502, 512, 526, 575, 584, 598, 650, 670, 700, 740, 787, 813, 824, 850, 873, 912, 951, 956, 966, 983, 1016, 1024, 1059, 1063, 1099, 1141, 1197, 1245, 1250, 1266, 1285, 1318, 1323, 1359, 1366, 1396, 1397, 1448, 1470, 1480, 1482, 1566, 1686, 1698, 1777, 3041, 3050, 3124, 3163, 3168, 3181, 3187, 3195, 3208, 3226, 3256, 3260
Zero-point energy: 127.6 kcal/mol
Entropy at 298.15 K (vibrations below 60 cm^-1 counted as 60): 506.3 J/(mol K)
Rotational constants (GHz): 1.386, 0.284, 0.258

## C=C[C@@H](O/C=C/c1cccs1)c1ccc(C)cc1, C16H16OS

Frequencies (harmonic, cm-1): 19, 25, 26, 37, 63, 80, 101, 118, 141, 161, 185, 232, 271, 328, 345, 357, 375, 411, 421, 464, 510, 513, 559, 584, 588, 641, 648, 663, 696, 733, 737, 779, 792, 806, 830, 844, 856, 862, 873, 909, 947, 957, 962, 984, 989, 1003, 1014, 1025, 1040, 1062, 1065, 1097, 1099, 1130, 1187, 1200, 1228, 1243, 1247, 1256, 1308, 1315, 1323, 1337, 1341, 1366, 1382, 1396, 1418, 1443, 1452, 1483, 1497, 1502, 1555, 1565, 1626, 1666, 1691, 1695, 2990, 3039, 3106, 3129, 3151, 3160, 3169, 3173, 3181, 3186, 3196, 3198, 3207, 3224, 3245, 3256
Zero-point energy: 172.0 kcal/mol
Entropy at 298.15 K (vibrations below 60 cm^-1 counted as 60): 567.2 J/(mol K)
Rotational constants (GHz): 0.569, 0.209, 0.168